Conformers, calculated (gas phase, atoms numbered as in the SMILES, hydrogens last, ±0.004 eV):

CC(=O)NCNC(=O)[C@H](N)c1ccc(F)cc1

{"conformer": "1", "shape": "C1-C2-N4-C5 168°; C2-N4-C5-N6 -65°; N4-C5-N6-C7 -61°; C5-N6-C7-O8 -16°; N6-C7-C9-N10 23°", "energy_above_the_lowest_ev": 0.000}
{"conformer": "2", "shape": "C1-C2-N4-C5 173°; C2-N4-C5-N6 -69°; N4-C5-N6-C7 -72°; C5-N6-C7-O8 -6°; N6-C7-C9-N10 -149°", "energy_above_the_lowest_ev": 0.131}
{"conformer": "3", "shape": "C1-C2-N4-C5 174°; C2-N4-C5-N6 -74°; N4-C5-N6-C7 -65°; C5-N6-C7-O8 -5°; N6-C7-C9-N10 -10°", "energy_above_the_lowest_ev": 0.133}
{"conformer": "4", "shape": "C1-C2-N4-C5 170°; C2-N4-C5-N6 -73°; N4-C5-N6-C7 -64°; C5-N6-C7-O8 -4°; N6-C7-C9-N10 -12°", "energy_above_the_lowest_ev": 0.138}
{"conformer": "5", "shape": "C1-C2-N4-C5 170°; C2-N4-C5-N6 -63°; N4-C5-N6-C7 -62°; C5-N6-C7-O8 -15°; N6-C7-C9-N10 23°", "energy_above_the_lowest_ev": 0.178}

CC(=O)NCNC(=O)[C@H](N)c1ccccc1

{"conformer": "1", "shape": "C1-C2-N4-C5 175°; C2-N4-C5-N6 -72°; N4-C5-N6-C7 -68°; C5-N6-C7-O8 -7°; N6-C7-C9-N10 147°", "energy_above_the_lowest_ev": 0.000}
{"conformer": "2", "shape": "C1-C2-N4-C5 170°; C2-N4-C5-N6 -69°; N4-C5-N6-C7 -70°; C5-N6-C7-O8 -7°; N6-C7-C9-N10 145°", "energy_above_the_lowest_ev": 0.002}
{"conformer": "3", "shape": "C1-C2-N4-C5 174°; C2-N4-C5-N6 -73°; N4-C5-N6-C7 -67°; C5-N6-C7-O8 -7°; N6-C7-C9-N10 146°", "energy_above_the_lowest_ev": 0.002}
{"conformer": "4", "shape": "C1-C2-N4-C5 172°; C2-N4-C5-N6 -73°; N4-C5-N6-C7 -64°; C5-N6-C7-O8 -5°; N6-C7-C9-N10 -8°", "energy_above_the_lowest_ev": 0.035}
{"conformer": "5", "shape": "C1-C2-N4-C5 -173°; C2-N4-C5-N6 75°; N4-C5-N6-C7 69°; C5-N6-C7-O8 6°; N6-C7-C9-N10 -1°", "energy_above_the_lowest_ev": 0.038}

CC(=O)O[C@H](N)C(=O)NCB(O)O

{"conformer": "1", "shape": "C1-C2-O4-C5 -177°; C2-O4-C5-N6 -177°; O4-C5-N6-H18 -68°; O4-C5-C7-O8 62°; C5-C7-N9-C10 172°; hydrogen bond O13-H···O3 1.93 Å", "energy_above_the_lowest_ev": 0.000}
{"conformer": "2", "shape": "C1-C2-O4-C5 174°; C2-O4-C5-N6 -154°; O4-C5-N6-H18 -75°; O4-C5-C7-O8 93°; C5-C7-N9-C10 171°; hydrogen bond N9-H···O3 2.10 Å", "energy_above_the_lowest_ev": 0.049}
{"conformer": "3", "shape": "C1-C2-O4-C5 179°; C2-O4-C5-N6 -72°; O4-C5-N6-H18 59°; O4-C5-C7-O8 88°; C5-C7-N9-C10 174°", "energy_above_the_lowest_ev": 0.258}
{"conformer": "4", "shape": "C1-C2-O4-C5 177°; C2-O4-C5-N6 -161°; O4-C5-N6-H18 -59°; O4-C5-C7-O8 -156°; C5-C7-N9-C10 -176°; hydrogen bond O13-H···O8 1.84 Å", "energy_above_the_lowest_ev": 0.283}

CC(=O)O[C@H](N)C(=O)NCBr

{"conformer": "1", "shape": "C1-C2-O4-C5 172°; C2-O4-C5-N6 68°; O4-C5-N6-H16 67°; O4-C5-C7-O8 -29°; C5-C7-N9-C10 171°; hydrogen bond N6-H···O3 2.26 Å", "energy_above_the_lowest_ev": 0.000}
{"conformer": "2", "shape": "C1-C2-O4-C5 -171°; C2-O4-C5-N6 -154°; O4-C5-N6-H16 69°; O4-C5-C7-O8 -20°; C5-C7-N9-C10 -175°", "energy_above_the_lowest_ev": 0.057}
{"conformer": "3", "shape": "C1-C2-O4-C5 -169°; C2-O4-C5-N6 -145°; O4-C5-N6-H16 71°; O4-C5-C7-O8 -31°; C5-C7-N9-C10 169°", "energy_above_the_lowest_ev": 0.083}
{"conformer": "4", "shape": "C1-C2-O4-C5 171°; C2-O4-C5-N6 -107°; O4-C5-N6-H16 136°; O4-C5-C7-O8 108°; C5-C7-N9-C10 10°", "energy_above_the_lowest_ev": 0.216}

CC(=O)O[C@H](N)C(=O)NCC(F)F

{"conformer": "1", "shape": "C1-C2-O4-C5 172°; C2-O4-C5-N6 69°; O4-C5-N6-H18 -54°; O4-C5-C7-O8 -28°; C5-C7-N9-C10 -174°; hydrogen bond N6-H···O3 2.27 Å", "energy_above_the_lowest_ev": 0.000}
{"conformer": "2", "shape": "C1-C2-O4-C5 172°; C2-O4-C5-N6 69°; O4-C5-N6-H18 -55°; O4-C5-C7-O8 -30°; C5-C7-N9-C10 178°; hydrogen bond N6-H···O3 2.26 Å", "energy_above_the_lowest_ev": 0.024}
{"conformer": "3", "shape": "C1-C2-O4-C5 -169°; C2-O4-C5-N6 -153°; O4-C5-N6-H18 -51°; O4-C5-C7-O8 -21°; C5-C7-N9-C10 179°", "energy_above_the_lowest_ev": 0.085}
{"conformer": "4", "shape": "C1-C2-O4-C5 -170°; C2-O4-C5-N6 -148°; O4-C5-N6-H18 70°; O4-C5-C7-O8 -28°; C5-C7-N9-C10 175°", "energy_above_the_lowest_ev": 0.097}